Conformers of CC(=O)O[C@H]1CCCC[C@@H]1F, calculated (gas phase, atoms numbered as in the SMILES, hydrogens last, ±0.4 kJ/mol)

conformer: shape, relative energy (kJ/mol)
1: C1-C2-O4-C5 179°; C2-O4-C5-C6 85°; O4 on C5 equatorial; F11 on C10 equatorial, 0.00
2: C1-C2-O4-C5 -179°; C2-O4-C5-C6 84°; O4 on C5 axial; F11 on C10 axial, 2.72
3: C1-C2-O4-C5 -179°; C2-O4-C5-C6 -66°; O4 on C5 equatorial; F11 on C10 equatorial, 9.77
4: C1-C2-O4-C5 -180°; C2-O4-C5-C6 83°, 22.38